Electron affinities of radicals (computed, gas phase, 298.15 K, ±0.5 kcal/mol)

radical              anion                 electron affinity (kcal/mol)
COCS[CH]C(=O)OC      COCS[CH-]C(=O)OC      43.7
COC(=O)[C]1C=COC1    COC(=O)[C-]1C=COC1    29.1
COC(=N)[CH]C(=O)OC   COC(=N)[CH-]C(=O)OC   56.2
CN=N[CH]C=O          CN=N[CH-]C=O          57.0
[NH]C(=O)c1nc(O)cs1  [NH-]C(=O)c1nc(O)cs1  78.0
NC(=O)c1nc([O])cs1   NC(=O)c1nc([O-])cs1   60.2